## Calculated conformers (gas phase, atoms numbered as in the SMILES, hydrogens last, from a machine-learned potential, ±0.4 kJ/mol)

### c1ccc(NC[C@H]2CNC[C@H]2O[C@]23CCCN[C@H]2C3)cc1

conformer	shape	relative energy (kJ/mol)
1	C3-C4-N5-C6 25°; C4-N5-C6-C7 66°; N5-C6-C7-C8 72°; C10-C11-O12-C13 -136°; C11-O12-C13-C14 -72°	0.0
2	C3-C4-N5-C6 -20°; C4-N5-C6-C7 -66°; N5-C6-C7-C8 167°; C10-C11-O12-C13 -135°; C11-O12-C13-C14 72°	1.9
3	C3-C4-N5-C6 -34°; C4-N5-C6-C7 -87°; N5-C6-C7-C8 61°; C10-C11-O12-C13 -148°; C11-O12-C13-C14 76°	3.1
4	C3-C4-N5-C6 -167°; C4-N5-C6-C7 174°; N5-C6-C7-C8 -52°; C10-C11-O12-C13 -142°; C11-O12-C13-C14 -74°; hydrogen bond N5-H···N9 2.07 Å	4.6
5	C3-C4-N5-C6 155°; C4-N5-C6-C7 -63°; N5-C6-C7-C8 172°; C10-C11-O12-C13 -89°; C11-O12-C13-C14 78°; hydrogen bond N5-H···O12 2.21 Å	4.8

### COC(=O)[C@H]1CC[C@@H]1C=O

conformer	shape	relative energy (kJ/mol)
1	C1-O2-C3-O4 0°; O2-C3-C5-C6 84°; C7-C8-C9-O10 -106°	0.0
2	C1-O2-C3-O4 1°; O2-C3-C5-C6 85°; C7-C8-C9-O10 6°	0.9
3	C1-O2-C3-O4 0°; O2-C3-C5-C6 88°; C7-C8-C9-O10 -104°	2.1
4	C1-O2-C3-O4 0°; O2-C3-C5-C6 -170°; C7-C8-C9-O10 3°	2.7
5	C1-O2-C3-O4 1°; O2-C3-C5-C6 -161°; C7-C8-C9-O10 -94°	3.0

### O=C1[C@H](OC(F)(F)F)CC[C@H]1C1CC1

conformer	shape	relative energy (kJ/mol)
1	C2-C3-O4-C5 121°; C3-O4-C5-F6 -60°; C10-C11-C12-C13 -157°	0.0
2	C2-C3-O4-C5 111°; C3-O4-C5-F6 63°; C10-C11-C12-C13 157°	0.1
3	C2-C3-O4-C5 119°; C3-O4-C5-F6 61°; C10-C11-C12-C13 -31°	1.5
4	C2-C3-O4-C5 -76°; C3-O4-C5-F6 41°; C10-C11-C12-C13 -84°	5.7
5	C2-C3-O4-C5 106°; C3-O4-C5-F6 -58°; C10-C11-C12-C13 -93°	6.2

### O=C1[C@H](OC(F)(F)F)CC[C@@H]1C1CC1

conformer	shape	relative energy (kJ/mol)
1	C2-C3-O4-C5 116°; C3-O4-C5-F6 180°; C10-C11-C12-C13 -88°	0.0
2	C2-C3-O4-C5 112°; C3-O4-C5-F6 -178°; C10-C11-C12-C13 92°	0.6
3	C2-C3-O4-C5 110°; C3-O4-C5-F6 -56°; C10-C11-C12-C13 49°	1.5
4	C2-C3-O4-C5 146°; C3-O4-C5-F6 177°; C10-C11-C12-C13 -82°	2.8
5	C2-C3-O4-C5 121°; C3-O4-C5-F6 61°; C10-C11-C12-C13 156°	3.1

### C[Si](C)(C)n1cc(O)nn1

conformer	shape	relative energy (kJ/mol)
1	C1-Si2-N5-C6 -1°; C6-C7-O8-H21 -180°	0.0
2	C1-Si2-N5-C6 -59°; C6-C7-O8-H21 0°	18.6

### CO[C@H]1C[C@H](N(C)C)C(=O)O1

conformer	shape	relative energy (kJ/mol)
1	C1-O2-C3-C4 179°; C4-C5-N6-C7 55°	0.0
2	C1-O2-C3-C4 176°; C4-C5-N6-C7 -65°	3.0
3	C1-O2-C3-C4 176°; C4-C5-N6-C7 73°	6.1
4	C1-O2-C3-C4 -55°; C4-C5-N6-C7 162°	11.1
5	C1-O2-C3-C4 86°; C4-C5-N6-C7 -71°	13.2